## Computed enthalpies of homolysis of CCCC=CCBr (isolated molecules, 298.15 K, ±1.8 kJ/mol)

bond	radicals formed	enthalpy of homolysis (kJ/mol)
C-C	[CH3] + [CH2]CC=CCBr	376
C-C	[CH2]C + [CH2]C=CCBr	308
C-C	[CH2]CC + [CH]=CCBr	427
C-C	[CH]=CCCC + [CH2]Br	425
C-Br	[CH2]C=CCCC + [Br]	238
C-H	[CH2]CCC=CCBr + [H]	424
C-H	C[CH]CC=CCBr + [H]	414
C-H	CC[CH]C=CCBr + [H]	355
C-H	CCC[C]=CCBr + [H]	454
C-H	CCCC=[C]CBr + [H]	450
C-H	CCCC=C[CH]Br + [H]	359